Reaction energies, calculated (isolated molecules, 298.15 K, ±0.03 eV)

reaction	reaction enthalpy (eV)	Gibbs energy of reaction (eV)
COCN(C=O)CC1CCC1 + [H][H] -> CCC(C)CN(C=O)COC	-1.509	-1.177
COCN(C=O)CC1CCC1 + ClCl -> COCN(C=O)CC1(Cl)CCC1 + Cl	-1.435	-1.387